Dissociation curves (calculated, gas phase, molecules kept rigid in the shapes that they have in contact, zero with the same shapes far apart, from a machine-learned potential, ±0.004 eV):

**C1CC1[C@@H]1CS1 and CC(=O)O, S···H**

| distance (Å) | energy (eV) |
| --- | --- |
| 2.46 | -0.093 |
| 2.66 | -0.178 |
| 2.86 | -0.197 |
| 3.06 | -0.187 |
| 3.26 | -0.164 |
| 3.56 | -0.128 |
| 3.86 | -0.097 |
| 4.36 | -0.061 |
| 4.86 | -0.040 |
| 5.86 | -0.019 |
| 6.86 | -0.010 |
| 8.86 | -0.004 |

**[SiH3]CO[SiH3] and O=c1cc[nH]c(=O)[nH]1, Si···O**

| distance (Å) | energy (eV) |
| --- | --- |
| 2.70 | -0.205 |
| 2.90 | -0.379 |
| 3.10 | -0.419 |
| 3.30 | -0.394 |
| 3.50 | -0.345 |
| 3.80 | -0.265 |
| 4.10 | -0.197 |
| 4.60 | -0.120 |
| 5.10 | -0.075 |
| 6.10 | -0.033 |
| 7.10 | -0.017 |
| 9.10 | -0.007 |

**FCCC(Cl)Cl and CF, Cl···C**

| distance (Å) | energy (eV) |
| --- | --- |
| 3.45 | -0.075 |
| 3.65 | -0.131 |
| 3.85 | -0.144 |
| 4.05 | -0.137 |
| 4.25 | -0.122 |
| 4.55 | -0.098 |
| 4.85 | -0.076 |
| 5.35 | -0.050 |
| 5.85 | -0.034 |
| 6.85 | -0.018 |
| 7.85 | -0.010 |
| 9.85 | -0.004 |

**CBO and c1ccoc1, H···C**

| distance (Å) | energy (eV) |
| --- | --- |
| 2.01 | -0.079 |
| 2.21 | -0.155 |
| 2.41 | -0.172 |
| 2.61 | -0.162 |
| 2.81 | -0.143 |
| 3.11 | -0.111 |
| 3.41 | -0.083 |
| 3.91 | -0.052 |
| 4.41 | -0.033 |
| 5.41 | -0.015 |
| 6.41 | -0.008 |
| 8.41 | -0.003 |